Proton affinities of Nc1ncon1, calculated (isolated molecules, 298.15 K, ±0.4 kcal/mol):

ion formed,atom,proton affinity (kcal/mol)
Nc1nco[nH+]1,N,203.0
Nc1noc[nH+]1,N,199.0
[NH3+]c1ncon1,N,190.1